Geometry (calculated, gas phase, Å, at the energy minimum)

22
C10H8F2N2
H -1.2880 -1.1395 1.1429
H 0.4522 1.9601 1.6615
H 3.1083 -0.9715 -1.1200
N -1.6323 1.3189 1.5266
C 2.1492 -1.0049 -0.6247
C 1.4683 -2.2196 -0.5143
C 0.2287 -2.2731 0.1230
F -1.0708 2.1215 -1.9500
C 0.3418 0.1013 0.5350
H -0.2880 -3.2179 0.2078
C -1.2839 2.1367 0.3673
C 2.0451 -3.4145 -1.0595
C -0.3293 -1.1141 0.6455
C 1.5838 0.1461 -0.0999
H 2.1068 1.0887 -0.1897
H -1.8955 0.5711 -0.9997
H -1.7717 1.8992 2.3435
N 2.5093 -4.3791 -1.5014
H -1.2690 3.2149 0.4635
F -3.0865 2.1621 -1.1100
C -1.8399 1.6552 -0.9305
C -0.2386 1.3585 1.0831
SMILES: N#Cc1ccc([C@@H]2N[C@@H]2C(F)F)cc1